Calculated electron affinities of radicals (isolated molecules, 298.15 K, ±0.7 kcal/mol)

radical: anion | electron affinity (kcal/mol)
c1nncn1CNC1CNCC2C[N]CCCC21: c1nncn1CNC1CNCC2C[N-]CCCC21 | 26.7
c1nncn1CNC1C[N]CC2CNCCCC21: c1nncn1CNC1C[N-]CC2CNCCCC21 | 31.1
C1=N[N]c2nnncc21: c1nnnc2[n-]ncc12 | 92.1